# Geometry and vibrations, calculated (gas phase, Å, at the energy minimum)

## NNc1cccnn1, C4H6N4

Harmonic vibrations (cm^-1): 127, 176, 240, 244, 382, 453, 518, 548, 634, 675, 755, 818, 850, 928, 997, 1001, 1025, 1056, 1130, 1182, 1193, 1250, 1338, 1370, 1414, 1477, 1509, 1604, 1645, 1714, 3186, 3198, 3214, 3464, 3544, 3617
Zero-point energy: 290.0 kJ/mol
Entropy at 298.15 K (vibrations below 60 cm^-1 counted as 60): 342.4 J/(mol K)
Rotational constants (GHz): 5.211, 1.654, 1.266

14
C4H6N4
N -1.4764 -0.2395 2.3201
N -0.3267 1.1162 0.2817
H -0.7712 -1.8311 1.3090
H 1.6227 -0.6218 -2.5216
C 0.6105 -0.8939 -0.6558
H 1.1536 1.8534 -2.5169
C 0.8130 1.2161 -1.7137
C -0.0957 -0.1899 0.3412
N -0.5507 -0.8615 1.4570
H -0.9423 0.3296 2.9649
N 0.1392 1.8256 -0.7566
C 1.0743 -0.1635 -1.7118
H -2.0222 0.4199 1.7731
H 0.7721 -1.9596 -0.5705

## NNc1ccn[nH]1, C3H6N4

Harmonic vibrations (cm^-1): 93, 213, 288, 332, 494, 542, 640, 675, 705, 749, 775, 887, 932, 969, 1040, 1053, 1102, 1145, 1254, 1310, 1332, 1357, 1417, 1494, 1568, 1624, 1688, 3251, 3272, 3476, 3544, 3599, 3692
Zero-point energy: 278.2 kJ/mol
Entropy at 298.15 K (vibrations below 60 cm^-1 counted as 60): 328.4 J/(mol K)
Rotational constants (GHz): 7.576, 2.078, 1.664

13
C3H6N4
N -1.4956 0.6529 -1.4612
H 2.4302 -1.0800 -0.2257
N -0.2149 0.5767 -1.0236
H -3.2773 0.1288 -0.5305
N 2.2071 -0.1123 -0.0239
N 1.1124 -0.0158 0.8757
C -1.3976 -0.2116 0.6422
H 3.0062 0.3202 0.4140
H 1.0987 -0.7366 1.5824
C -0.1156 0.0692 0.2181
H 0.5517 0.8475 -1.6100
C -2.2052 0.1794 -0.4474
H -1.7000 -0.6183 1.5900

## NNc1ccnc(/C(=N\O)C(=O)O)c1Cl, C7H7ClN4O3

Harmonic vibrations (cm^-1): 22, 48, 67, 107, 112, 141, 176, 204, 231, 267, 308, 310, 331, 337, 404, 440, 462, 495, 510, 540, 579, 610, 637, 654, 698, 718, 774, 794, 801, 837, 884, 957, 980, 1039, 1061, 1099, 1147, 1210, 1244, 1280, 1317, 1334, 1375, 1394, 1418, 1438, 1483, 1530, 1609, 1636, 1693, 1704, 1835, 3182, 3214, 3464, 3567, 3624, 3703, 3822
Zero-point energy: 405.9 kJ/mol
Entropy at 298.15 K (vibrations below 60 cm^-1 counted as 60): 496.2 J/(mol K)
Rotational constants (GHz): 0.899, 0.375, 0.341

22
C7H7ClN4O3
C -0.3564 0.5177 -0.2186
N -0.4098 2.6949 0.8084
H 1.8652 -0.8843 2.4953
C 0.0335 1.4005 0.8005
C 0.8551 0.8666 1.7961
O 0.1405 -2.5789 -3.5006
H 1.2095 3.5781 1.5709
H -0.5745 -3.1153 -3.1277
C -0.2850 -1.7268 -1.2966
H -0.7684 3.0501 -0.0608
O -1.8985 -2.6008 -0.0557
C 1.2300 -0.4662 1.7257
C 0.4873 -1.6704 -2.5826
H -2.5388 -3.3085 -0.1702
H 1.1955 1.4794 2.6169
N 0.8648 -1.3028 0.7546
Cl -1.3692 1.0832 -1.4975
H -0.1071 3.5715 2.5552
N 0.2004 3.6777 1.5982
C 0.0813 -0.7945 -0.2005
O 1.3488 -0.8583 -2.7666
N -1.2041 -2.6126 -1.2445

## NNc1ccnc(S(N)(=O)=O)c1, C5H8N4O2S

Harmonic vibrations (cm^-1): 36, 108, 121, 127, 211, 223, 278, 302, 310, 327, 388, 438, 450, 473, 502, 527, 582, 626, 647, 686, 748, 752, 841, 872, 886, 906, 978, 988, 1004, 1104, 1106, 1138, 1190, 1218, 1282, 1306, 1330, 1365, 1419, 1443, 1497, 1524, 1601, 1614, 1646, 1698, 3181, 3197, 3227, 3468, 3523, 3570, 3629, 3635
Zero-point energy: 396.2 kJ/mol
Entropy at 298.15 K (vibrations below 60 cm^-1 counted as 60): 436.0 J/(mol K)
Rotational constants (GHz): 1.530, 0.556, 0.446

20
C5H8N4O2S
H -3.0306 0.2686 -1.1230
C 0.2325 -0.6143 -1.3328
H -2.0070 1.2670 2.9031
C -1.9917 0.1540 -0.8450
H -1.1867 -0.0752 3.4974
H 1.6118 -0.2088 0.3057
N 2.5010 -1.1690 -1.9892
H 2.7646 -0.2180 -1.7552
S 0.0994 1.2200 2.2429
H -1.4572 -0.8336 -2.6651
O 0.1320 2.6291 2.0482
N 1.1133 -1.2651 -2.1584
H 2.7837 -1.7732 -1.2298
H 0.8484 -1.3415 -3.1242
C -0.3703 0.4921 0.6831
N -1.6471 0.6430 0.3546
N -1.1320 0.9052 3.2596
O 1.2372 0.5030 2.7192
C 0.6089 -0.1196 -0.0811
C -1.1101 -0.4637 -1.7100